Computed bond dissociation enthalpies (gas phase, 298.15 K, ±2 kJ/mol)

O=CC1CSCS1

bond	radicals formed	bond dissociation enthalpy (kJ/mol)
C-C	[CH]=O + [CH]1CSCS1	311.5
C-H	O=C[C]1CSCS1 + [H]	336.1
C-H	O=CC1CS[CH]S1 + [H]	365.3
C-H	O=[C]C1CSCS1 + [H]	378.2
C-H	O=CC1[CH]SCS1 + [H]	382.0

O=[N+]([O-])c1ccc(C2CSCS2)cc1

bond	radicals formed	bond dissociation enthalpy (kJ/mol)
C-N	O=[N+][O-] + [c]1ccc(C2CSCS2)cc1	309.2
C-H	O=[N+]([O-])c1ccc([C]2CSCS2)cc1 + [H]	335.3
C-H	O=[N+]([O-])c1ccc(C2CS[CH]S2)cc1 + [H]	364.2
C-H	O=[N+]([O-])c1ccc(C2[CH]SCS2)cc1 + [H]	380.1
C-C	O=[N+]([O-])c1cc[c]cc1 + [CH]1CSCS1	396.4
C-H	O=[N+]([O-])c1c[c]c(C2CSCS2)cc1 + [H]	470.9
C-H	O=[N+]([O-])c1[c]cc(C2CSCS2)cc1 + [H]	483.2

SC1CSCS1

bond	radicals formed	bond dissociation enthalpy (kJ/mol)
C-S	[SH] + [CH]1CSCS1	274.9
S-H	[S]C1CSCS1 + [H]	356.6
C-H	SC1CS[CH]S1 + [H]	362.2
C-H	S[C]1CSCS1 + [H]	370.1
C-H	SC1[CH]SCS1 + [H]	379.1

[SiH3]C1CSCS1

bond	radicals formed	bond dissociation enthalpy (kJ/mol)
C-Si	[SiH3] + [CH]1CSCS1	322.5
C-H	[SiH3][C]1CSCS1 + [H]	359.7
C-H	[SiH3]C1CS[CH]S1 + [H]	364.0
C-H	[SiH3]C1[CH]SCS1 + [H]	379.0
Si-H	[SiH2]C1CSCS1 + [H]	385.2

c1ccc(CC2CSCS2)cc1

bond	radicals formed	bond dissociation enthalpy (kJ/mol)
C-C	[CH2]c1ccccc1 + [CH]1CSCS1	295.1
C-H	[CH]1SCC(Cc2ccccc2)S1 + [H]	361.5
C-H	[CH](c1ccccc1)C1CSCS1 + [H]	370.2
C-H	[CH]1SCSC1Cc1ccccc1 + [H]	380.9
C-H	c1ccc(C[C]2CSCS2)cc1 + [H]	383.5
C-C	[c]1ccccc1 + [CH2]C1CSCS1	429.8
C-H	[c]1cccc(CC2CSCS2)c1 + [H]	471.2
C-H	[c]1ccc(CC2CSCS2)cc1 + [H]	472.6
C-H	[c]1ccccc1CC1CSCS1 + [H]	473.1

c1coc(C2CSCS2)c1

bond	radicals formed	bond dissociation enthalpy (kJ/mol)
C-H	c1coc([C]2CSCS2)c1 + [H]	335.1
C-H	[CH]1SCC(c2ccco2)S1 + [H]	364.6
C-H	[CH]1SCSC1c1ccco1 + [H]	386.8
C-C	[c]1ccco1 + [CH]1CSCS1	430.8
C-H	[c]1ccc(C2CSCS2)o1 + [H]	500.9
C-H	[c]1coc(C2CSCS2)c1 + [H]	501.7
C-H	[c]1ccoc1C1CSCS1 + [H]	502.7